Geometry, computed (gas phase, Å, at the energy minimum):

N#Cc1ccc(/C=C\c2cccc(C#N)c2)cc1, C16H10N2:

28
N#Cc1ccc(/C=C\c2cccc(C#N)c2)cc1 C16H10N2
C -1.1262 -0.0748 1.4214
H 0.8249 2.6939 1.7134
C -0.9551 -0.5845 2.7078
C 0.3383 1.7707 1.9921
N 0.1931 -0.9105 6.0002
C -2.0177 -0.7763 0.4811
C 2.7162 0.3399 -4.0156
C 0.2884 0.1894 -3.7159
C 0.5301 1.2472 3.2641
H 1.1654 1.7451 3.9815
H 2.7588 -0.6734 -1.5527
H -2.6360 -1.4416 -1.3837
C -0.4819 1.1192 1.0806
C 0.0501 -0.4756 4.9364
C -0.8068 -0.1375 -2.9308
C -0.1246 0.0676 3.6195
H -0.6337 1.5411 0.0971
C -0.6410 -0.6285 -1.6325
H -2.9331 -1.1645 0.9125
N 3.6391 0.6118 -4.6603
H -1.8056 0.0001 -3.3228
C -1.8297 -0.9704 -0.8336
H -1.4596 -1.4946 3.0029
H 0.1538 0.5816 -4.7131
H 0.8009 -1.2397 -0.1609
C 0.6568 -0.8278 -1.1492
C 1.5766 0.0059 -3.2118
C 1.7585 -0.5138 -1.9277

Rotational constants (GHz): 0.925, 0.198, 0.177

N#Cc1ccc(/C=C/c2cccc(C=O)c2)cc1, C16H11NO:

29
N#Cc1ccc(/C=C/c2cccc(C=O)c2)cc1 C16H11NO
C 1.4531 -0.5940 -2.3797
C 3.2375 -2.1669 -2.7610
C -1.2945 1.2385 0.6604
H -1.5042 3.0513 -0.4701
H -3.0707 4.1138 1.1060
N 4.9848 -3.2208 -4.3588
C 1.3474 -1.0114 -1.0459
H 2.1242 -2.3651 0.4262
H 2.4616 -0.8353 -4.2563
C 0.3898 -0.4371 -0.1013
H -3.7705 2.8984 3.1610
C 3.1394 -2.6018 -1.4398
H -0.2400 1.2200 -1.2263
H 3.7943 -3.3824 -1.0814
C -2.5884 1.1653 2.7025
C 2.3867 -1.1602 -3.2288
H -1.3630 -0.4354 2.0357
C -1.7056 0.5651 1.8109
O -2.6268 -0.6635 4.2250
C 2.1995 -2.0270 -0.5986
H 0.7934 0.1711 -2.7631
C 4.2042 -2.7516 -3.6429
C -2.6923 3.1227 1.3101
C -1.8094 2.5211 0.4229
H -3.7209 0.9898 4.5679
C -0.3492 0.6661 -0.3008
H 0.3139 -0.9587 0.8458
C -3.0837 2.4451 2.4578
C -3.0107 0.4429 3.9226

Rotational constants (GHz): 1.266, 0.141, 0.128

N#Cc1ccc(/C=C\c2cccc(C=O)c2)cc1, C16H11NO:

29
N#Cc1ccc(/C=C\c2cccc(C=O)c2)cc1 C16H11NO
H -2.0696 -2.1021 1.3313
H 3.0880 -0.9091 0.0397
H 0.1874 2.8659 -1.6531
H -1.2028 -3.2033 -0.8475
C 0.8040 -4.1465 -2.3487
H -0.6325 4.3221 2.2904
H 1.7576 -4.3656 -2.8611
C 2.1476 -1.4000 -0.1655
C -0.7457 1.4708 -0.3161
O -0.1966 -4.7739 -2.6093
C -0.6634 3.5205 1.5673
C -1.2178 2.2928 1.8956
C 0.4272 4.9895 -0.0615
C -0.2253 -1.6476 0.2833
C -0.1457 3.7224 0.2874
C -1.8557 -0.0393 1.3539
C -1.4448 -1.2730 1.0201
H -1.6236 2.1376 2.8861
H 2.9623 -2.7163 -1.6636
H -2.7448 0.0367 1.9692
N 0.8925 6.0125 -0.3424
H -0.7947 0.6824 -1.0531
H 1.0648 -0.2428 1.2734
C 1.0067 -1.0230 0.5273
C -0.2762 -2.6810 -0.6472
C -1.2488 1.2457 0.9699
C 0.8675 -3.0562 -1.3520
C -0.1966 2.6953 -0.6580
C 2.0788 -2.4144 -1.1158

Rotational constants (GHz): 0.927, 0.195, 0.176

N#Cc1cccc(/C=C/c2ccccc2)c1, C15H11N:

27
N#Cc1cccc(/C=C/c2ccccc2)c1 C15H11N
C 0.4735 -1.9084 0.7604
C 0.2226 3.7221 -0.8516
H -2.4969 1.1779 -1.8022
C -0.6686 -2.7049 0.9103
C -0.6396 0.0918 -0.2482
C -1.7300 1.8929 -1.5353
H 1.1120 2.1536 0.2921
C -1.8041 3.1938 -2.0186
H 2.6073 -1.8602 0.9631
H -1.5547 -0.4681 -0.4023
H 0.7634 -5.5929 1.9598
C 1.8260 -3.7864 1.4916
C -0.6765 1.4797 -0.7132
C -0.8274 4.1191 -1.6841
H 2.7982 -4.1999 1.7186
C 1.7175 -2.4678 1.0668
N 2.0445 5.4387 -0.1730
H -1.6469 -2.2920 0.7076
C 0.2986 2.4193 -0.3672
C 0.4227 -0.5201 0.2990
C 1.2313 4.6724 -0.4774
C 0.6856 -4.5682 1.6260
H -2.6261 3.4857 -2.6558
H 1.3540 0.0272 0.3960
C -0.5618 -4.0201 1.3357
H -0.8709 5.1348 -2.0477
H -1.4538 -4.6200 1.4497

Rotational constants (GHz): 1.370, 0.208, 0.182

N#Cc1cccc(/C=C\c2ccccc2)c1, C15H11N:

27
N#Cc1cccc(/C=C\c2ccccc2)c1 C15H11N
C 1.8234 2.2729 -0.6128
N -2.3391 0.6061 -3.5450
C 0.7572 2.0433 -2.7585
C -0.3181 1.1962 -0.7551
C -0.1695 -0.9068 1.6585
H 1.2286 2.2457 2.0384
H -1.6149 -4.2642 0.3553
C -1.2116 -3.3309 0.7208
H 2.6580 2.6188 -0.0173
H 2.6570 2.9816 -2.4575
C 0.3619 0.3644 2.1802
C -0.3175 1.4074 -2.1319
H 1.2948 -1.1341 0.1049
C -1.4377 0.9664 -2.9132
C -1.7962 -2.6954 1.8101
C 0.8011 1.4216 1.4789
C -1.2718 -1.4975 2.2809
H -2.6565 -3.1331 2.2960
H 0.7422 2.1964 -3.8273
H -1.7256 -1.0070 3.1321
C 0.4223 -1.5647 0.5761
C -0.0958 -2.7654 0.1107
C 1.8245 2.4788 -1.9877
H 0.3743 -3.2632 -0.7254
H 0.4061 0.4406 3.2608
H -1.1633 0.7095 -0.2910
C 0.7663 1.6128 0.0191

Rotational constants (GHz): 0.808, 0.389, 0.299

NC(=O)/C=C/c1cccc(C2CCC2)c1, C13H15NO:

30
NC(=O)/C=C/c1cccc(C2CCC2)c1 C13H15NO
H 1.6409 -2.3895 -0.7705
C -0.0051 -0.2494 0.1179
H -1.8559 5.1516 -3.7551
C -0.2631 1.1216 0.0996
H -1.0482 1.0335 -1.9311
C 0.7412 -0.1245 2.3875
N -1.5808 4.8030 -2.8556
C -0.9494 3.0202 -1.3849
C -0.0157 1.8671 1.2594
H -0.2229 2.9278 1.2796
C -0.2954 -3.3587 0.7433
H 0.6686 1.8251 3.2849
C -1.4888 3.4513 -2.6995
C -0.7801 1.7170 -1.1324
H 2.7791 -3.0581 0.4154
O -1.8414 2.6757 -3.5691
C 1.7273 -2.9519 0.1591
C 0.4996 -0.8912 1.2505
H -1.1665 5.4326 -2.1967
H -0.6980 3.7830 -0.6588
H 1.1300 -0.6021 3.2776
H 1.1919 -4.9603 0.8408
C 0.7830 -2.3611 1.2381
C 0.4827 1.2454 2.3915
H -0.9441 -3.8084 1.4916
H -0.9095 -2.9065 -0.0350
H 0.6560 -4.6880 -0.8268
H -0.2023 -0.8225 -0.7804
H 1.1299 -2.6704 2.2255
C 0.8372 -4.2121 0.1337

Rotational constants (GHz): 1.159, 0.254, 0.216